**Heats of reaction, computed (isolated molecules, 298.15 K, ±0.03 eV)**

reaction: heat of reaction (eV) | ΔG (eV)
CC(=O)OC1CN(C(C)C)CCO1 + ClCl ⇌ CC(=O)OC1CN(C(C)C)C(Cl)CO1 + Cl: -1.476 | -1.449
CC(=O)OC1CN(C(N)=O)CCO1 + O ⇌ CC(=O)OC1CN(C(=O)O)CCO1 + N: -0.034 | -0.024
CC(=O)OC1CN(C)CCO1 + C ⇌ CC + CN1CCOC(OC=O)C1: 0.382 | 0.382
CC(=O)OC1CN(C=O)CCO1 + O ⇌ CC(=O)O + O=CN1CCOC(O)C1: 0.039 | -0.056
CC(=O)OC1CN(CN)CCO1 + ClCl ⇌ CC(=O)OC1(Cl)CN(CN)CCO1 + Cl: -1.259 | -1.208
CC(=O)OC1CN(Cc2ccccc2)CCO1 + ClCl ⇌ CC(=O)OC1CN(Cc2ccc(Cl)cc2)CCO1 + Cl: -1.299 | -1.264
CC(=O)OC1CN(Cl)CCO1 + ClCl ⇌ CC(=O)OC1(Cl)CN(Cl)CCO1 + Cl: -1.274 | -1.228
CC(=O)OC1CN(N)CCO1 + C ⇌ CC + NN1CCOC(OC=O)C1: 0.481 | 0.471
CC(=O)OC1CN(OC(C)=O)CCO1 + O ⇌ CC(=O)O + CC(=O)ON1CCOC(O)C1: -0.024 | -0.075
CC(=O)OC1CN(S(C)(=O)=O)CCO1 + ClCl ⇌ CC(=O)OC1(Cl)CN(S(C)(=O)=O)CCO1 + Cl: -1.215 | -1.163
CC(=O)OC1CN(S)CCO1 + ClCl ⇌ CC(=O)OC1CN(S)C(Cl)CO1 + Cl: -1.463 | -1.425
CC(=O)OC1CN([N+](=O)[O-])CCO1 + O ⇌ CC(=O)O + O=[N+]([O-])N1CCOC(O)C1: 0.012 | -0.049